# Calculated enthalpies of homolysis (gas phase, 298.15 K, some bonds left out, machine-learned potential, ±0.5 kcal/mol)

## O=P(O)(O)Oc1ccc(-c2ccccc2)cc1

bond: radicals formed | enthalpy of homolysis (kcal/mol)
O-P: O=[P](O)Oc1ccc(-c2ccccc2)cc1 + hydroxyl radical, [OH] | 123.2
C-C: O=P(O)(O)Oc1cc[c]cc1 + phenyl radical, [c]1ccccc1 | 118.6
O-H: [O]P(=O)(O)Oc1ccc(-c2ccccc2)cc1 + hydrogen atom, [H] | 115.2
C-H: O=P(O)(O)Oc1[c]cc(-c2ccccc2)cc1 + hydrogen atom, [H] | 114.9
C-H: O=P(O)(O)Oc1ccc(-c2cc[c]cc2)cc1 + hydrogen atom, [H] | 113.0
C-H: O=P(O)(O)Oc1c[c]c(-c2ccccc2)cc1 + hydrogen atom, [H] | 112.8
C-H: O=P(O)(O)Oc1ccc(-c2c[c]ccc2)cc1 + hydrogen atom, [H] | 112.7
C-H: O=P(O)(O)Oc1ccc(-c2[c]cccc2)cc1 + hydrogen atom, [H] | 112.5
C-O: [O]P(=O)(O)O + [c]1ccc(-c2ccccc2)cc1 | 106.8
O-P: O=[P](O)O + [O]c1ccc(-c2ccccc2)cc1 | 89.4

## C=CCC(C=C)SC=CC(C)(C)C

C-H: [CH]=CC(CC=C)SC=CC(C)(C)C + hydrogen atom, [H] | 111.2
C-H: [CH]=CCC(C=C)SC=CC(C)(C)C + hydrogen atom, [H] | 111.1
C-H: C=[C]C(CC=C)SC=CC(C)(C)C + hydrogen atom, [H] | 108.4
C-H: C=[C]CC(C=C)SC=CC(C)(C)C + hydrogen atom, [H] | 107.8
C-H: C=CCC(C=C)SC=[C]C(C)(C)C + hydrogen atom, [H] | 107.5
C-H: C=CCC(C=C)S[C]=CC(C)(C)C + hydrogen atom, [H] | 102.1
C-H: [CH2]C(C)(C)C=CSC(C=C)CC=C + hydrogen atom, [H] | 102.0
C-C: vinyl radical, [CH]=C + [CH2]C(C=C)SC=CC(C)(C)C | 99.6
C-C: [CH]=CSC(C=C)CC=C + tert-butyl radical, C[C](C)C | 98.0
C-C: C=CC[CH]SC=CC(C)(C)C + vinyl radical, [CH]=C | 94.3
C-S: C=CCC([S])C=C + [CH]=CC(C)(C)C | 86.1
C-H: C=C[CH]C(C=C)SC=CC(C)(C)C + hydrogen atom, [H] | 85.4
C-H: C=CC[C](C=C)SC=CC(C)(C)C + hydrogen atom, [H] | 80.6
C-C: C=CCC(C=C)SC=C[C](C)C + methyl radical, [CH3] | 70.4
C-C: allyl radical, [CH2]C=C + C=C[CH]SC=CC(C)(C)C | 56.7
C-S: C=C[CH]CC=C + CC(C)(C)C=C[S] | 52.6

## isopropylcyclopropane, CC(C)C1CC1

C-H: CC(C)C1[CH]C1 + hydrogen atom, [H] | 108.7
C-H: CC(C)[C]1CC1 + hydrogen atom, [H] | 106.4
C-H: [CH2]C(C)C1CC1 + hydrogen atom, [H] | 101.7
C-C: isopropyl radical, C[CH]C + [CH]1CC1 | 97.2
C-H: C[C](C)C1CC1 + hydrogen atom, [H] | 96.0
C-C: methyl radical, [CH3] + C[CH]C1CC1 | 86.9

## CC(C)C(Cl)NC(=O)c1ccccc1

C-H: CC(C)C(Cl)NC(=O)c1cc[c]cc1 + hydrogen atom, [H] | 113.0
C-H: CC(C)C(Cl)NC(=O)c1c[c]ccc1 + hydrogen atom, [H] | 112.9
C-H: CC(C)C(Cl)NC(=O)c1[c]cccc1 + hydrogen atom, [H] | 110.7
N-H: CC(C)C(Cl)[N]C(=O)c1ccccc1 + hydrogen atom, [H] | 107.3
C-H: [CH2]C(C)C(Cl)NC(=O)c1ccccc1 + hydrogen atom, [H] | 102.2
C-C: CC(C)C(Cl)N[C]=O + phenyl radical, [c]1ccccc1 | 102.2
C-H: C[C](C)C(Cl)NC(=O)c1ccccc1 + hydrogen atom, [H] | 95.7
C-H: CC(C)[C](Cl)NC(=O)c1ccccc1 + hydrogen atom, [H] | 95.7
C-N: CC(C)C([NH])Cl + O=[C]c1ccccc1 | 95.6
C-N: CC(C)[CH]Cl + [NH]C(=O)c1ccccc1 | 94.0
C-C: methyl radical, [CH3] + C[CH]C(Cl)NC(=O)c1ccccc1 | 88.1
C-C: isopropyl radical, C[CH]C + O=C(N[CH]Cl)c1ccccc1 | 85.0
C-Cl: CC(C)[CH]NC(=O)c1ccccc1 + chlorine atom, [Cl] | 79.8

## C#CC1CCN(C(=O)O)CC1

C-H: [C]#CC1CCN(C(=O)O)CC1 + hydrogen atom, [H] | 133.0
C-C: [C]#C + O=C(O)N1CC[CH]CC1 | 124.2
O-H: C#CC1CCN(C([O])=O)CC1 + hydrogen atom, [H] | 107.8
C-O: C#CC1CCN([C]=O)CC1 + hydroxyl radical, [OH] | 107.6
C-H: C#CC1[CH]CN(C(=O)O)CC1 + hydrogen atom, [H] | 101.8
C-N: C#CC1CC[N]CC1 + O=[C]O | 97.5
C-H: C#CC1C[CH]N(C(=O)O)CC1 + hydrogen atom, [H] | 97.1
C-H: C#C[C]1CCN(C(=O)O)CC1 + hydrogen atom, [H] | 87.4

## C=CCOC=CCOC

C-H: [CH]=CCOC=CCOC + hydrogen atom, [H] | 112.0
C-H: C=CCOC=[C]COC + hydrogen atom, [H] | 110.7
C-H: C=CCO[C]=CCOC + hydrogen atom, [H] | 110.0
C-H: C=[C]COC=CCOC + hydrogen atom, [H] | 109.6
C-O: C=CC[O] + [CH]=CCOC | 101.2
C-C: vinyl radical, [CH]=C + [CH2]OC=CCOC | 98.6
C-C: [CH]=COCC=C + [CH2]OC | 98.3
C-H: [CH2]OCC=COCC=C + hydrogen atom, [H] | 96.0
C-O: C=CCOC=CC[O] + methyl radical, [CH3] | 84.0
C-H: C=C[CH]OC=CCOC + hydrogen atom, [H] | 82.5
C-H: C=CCOC=C[CH]OC + hydrogen atom, [H] | 82.5
C-O: [CH2]C=COCC=C + methoxy radical, C[O] | 69.8
C-O: allyl radical, [CH2]C=C + COCC=C[O] | 48.9

## COC(=O)C=C=CCCC#N

C-C: [CH2]CC=C=CC(=O)OC + [C]#N | 121.3
C-O: methoxy radical, C[O] + N#CCCC=C=C[C]=O | 100.1
C-H: [CH2]OC(=O)C=C=CCCC#N + hydrogen atom, [H] | 99.9
C-H: COC(=O)C=C=CC[CH]C#N + hydrogen atom, [H] | 94.0
C-H: COC(=O)[C]=C=CCCC#N + hydrogen atom, [H] | 92.9
C-H: COC(=O)C=C=C[CH]CC#N + hydrogen atom, [H] | 88.3
C-H: COC(=O)C=C=[C]CCC#N + hydrogen atom, [H] | 87.4
C-C: CO[C]=O + [CH]=C=CCCC#N | 83.7
C-C: [CH]=C=CC(=O)OC + [CH2]CC#N | 80.2
C-C: [CH2]C=C=CC(=O)OC + [CH2]C#N | 71.1

## NN1CCOC(CO)C1

O-H: NN1CCOC(C[O])C1 + hydrogen atom, [H] | 106.7
C-H: NN1C[CH]OC(CO)C1 + hydrogen atom, [H] | 97.8
C-H: NN1CCO[C](CO)C1 + hydrogen atom, [H] | 96.6
C-O: [CH2]C1CN(N)CCO1 + hydroxyl radical, [OH] | 96.1
C-H: NN1CCOC([CH]O)C1 + hydrogen atom, [H] | 95.5
C-H: NN1[CH]COC(CO)C1 + hydrogen atom, [H] | 94.0
C-H: NN1[CH]C(CO)OCC1 + hydrogen atom, [H] | 93.6
C-C: NN1C[CH]OCC1 + [CH2]O | 87.0
N-H: [NH]N1CCOC(CO)C1 + hydrogen atom, [H] | 82.6
N-N: amino radical, [NH2] + OCC1C[N]CCO1 | 63.8